# Conformers (calculated, isolated molecules, atoms numbered as in the SMILES, hydrogens last, ±0.1 kcal/mol)

## CN[C@]1(OC)[C@H](CC(N)=O)NCNC[C@@H]1O

conformer  shape                                                                                                                                                            relative energy (kcal/mol)
1          C1-N2-C3-O4 -63°; N2-C3-O4-C5 -59°; C3-C6-C7-C8 165°; C6-C7-C8-N9 -112°; C7-C8-N9-H27 -7°; hydrogen bond N11-H···O10 2.10 Å; hydrogen bond O16-H···N11 2.02 Å    0.00
2          C1-N2-C3-O4 -59°; N2-C3-O4-C5 -60°; C3-C6-C7-C8 -89°; C6-C7-C8-N9 108°; C7-C8-N9-H27 -20°; hydrogen bond N11-H···O10 2.09 Å; hydrogen bond O16-H···N11 2.02 Å    0.46
3          C1-N2-C3-O4 -62°; N2-C3-O4-C5 -59°; C3-C6-C7-C8 167°; C6-C7-C8-N9 -112°; C7-C8-N9-H27 -180°; hydrogen bond N11-H···O10 2.09 Å; hydrogen bond O16-H···N11 1.88 Å  5.01
4          C1-N2-C3-O4 -87°; N2-C3-O4-C5 44°; C3-C6-C7-C8 -67°; C6-C7-C8-N9 -45°; C7-C8-N9-H27 34°; hydrogen bond N9-H···N11 2.21 Å; hydrogen bond O16-H···N11 2.07 Å       5.29
5          C1-N2-C3-O4 -56°; N2-C3-O4-C5 -52°; C3-C6-C7-C8 68°; C6-C7-C8-N9 49°; C7-C8-N9-H27 -172°; hydrogen bond O16-H···N11 2.03 Å                                       6.17

## CCN1C[C@@H](C(N)=O)CC1=O

conformer  shape                                                   relative energy (kcal/mol)
1          C1-C2-N3-C4 74°; C4-C5-C6-N7 -132°; C5-C6-N7-H20 -176°  0.00
2          C1-C2-N3-C4 -73°; C4-C5-C6-N7 178°; C5-C6-N7-H20 -175°  0.19
3          C1-C2-N3-C4 71°; C4-C5-C6-N7 46°; C5-C6-N7-H20 174°     0.26
4          C1-C2-N3-C4 -81°; C4-C5-C6-N7 43°; C5-C6-N7-H20 6°      0.35
5          C1-C2-N3-C4 -79°; C4-C5-C6-N7 -176°; C5-C6-N7-H20 -9°   0.40

## CC(=O)CC[C@@H](C(=O)O)c1ccc(C)cc1

conformer  shape                                                                                        relative energy (kcal/mol)
1          C1-C2-C4-C5 167°; C2-C4-C5-C6 -61°; C4-C5-C6-C7 -172°; C5-C6-C7-O8 30°; C6-C7-O9-H25 -177°   0.00
2          C1-C2-C4-C5 168°; C2-C4-C5-C6 -62°; C4-C5-C6-C7 -171°; C5-C6-C7-O8 31°; C6-C7-O9-H25 -177°   0.04
3          C1-C2-C4-C5 -171°; C2-C4-C5-C6 68°; C4-C5-C6-C7 64°; C5-C6-C7-O8 26°; C6-C7-O9-H25 -176°     0.47
4          C1-C2-C4-C5 -176°; C2-C4-C5-C6 -179°; C4-C5-C6-C7 178°; C5-C6-C7-O8 33°; C6-C7-O9-H25 -177°  1.53
5          C1-C2-C4-C5 -162°; C2-C4-C5-C6 66°; C4-C5-C6-C7 55°; C5-C6-C7-O8 -121°; C6-C7-O9-H25 179°    1.82

## O=[N+]([O-])C[C@@H](O)OC(F)(F)F

conformer  shape                                                                                                                   relative energy (kcal/mol)
1          O1-N2-C4-C5 48°; N2-C4-C5-O6 -67°; C4-C5-O6-H15 48°; C4-C5-O7-C8 145°; C5-O7-C8-F9 54°; hydrogen bond O6-H···O1 1.99 Å  0.00
2          O1-N2-C4-C5 47°; N2-C4-C5-O6 65°; C4-C5-O6-H15 -167°; C4-C5-O7-C8 152°; C5-O7-C8-F9 52°                                 0.60
3          O1-N2-C4-C5 -47°; N2-C4-C5-O6 176°; C4-C5-O6-H15 64°; C4-C5-O7-C8 150°; C5-O7-C8-F9 177°                                2.05

## NCc1nnoc1/C=N/O

conformer  shape                                                                       relative energy (kcal/mol)
1          H11-N1-C2-C3 60°; N1-C2-C3-N4 106°; O6-C7-C8-N9 -168°; C8-N9-O10-H16 -180°  0.00
2          H11-N1-C2-C3 -58°; N1-C2-C3-N4 0°; O6-C7-C8-N9 -179°; C8-N9-O10-H16 -180°   1.24
3          H11-N1-C2-C3 73°; N1-C2-C3-N4 106°; O6-C7-C8-N9 -170°; C8-N9-O10-H16 -180°  1.29
4          H11-N1-C2-C3 70°; N1-C2-C3-N4 -146°; O6-C7-C8-N9 -2°; C8-N9-O10-H16 -180°   1.30

## NCc1nnoc1/C=N\O

conformer  shape                                                                        relative energy (kcal/mol)
1          H11-N1-C2-C3 56°; N1-C2-C3-N4 81°; O6-C7-C8-N9 -150°; C8-N9-O10-H16 178°     0.00
2          H11-N1-C2-C3 56°; N1-C2-C3-N4 -120°; O6-C7-C8-N9 -158°; C8-N9-O10-H16 177°   0.58
3          H11-N1-C2-C3 60°; N1-C2-C3-N4 38°; O6-C7-C8-N9 144°; C8-N9-O10-H16 -177°     1.06
4          H11-N1-C2-C3 -174°; N1-C2-C3-N4 -136°; O6-C7-C8-N9 -9°; C8-N9-O10-H16 -179°  1.48
5          H11-N1-C2-C3 -161°; N1-C2-C3-N4 129°; O6-C7-C8-N9 148°; C8-N9-O10-H16 -175°  1.61